Heats of reaction (computed, isolated molecules, 298.15 K, from a machine-learned potential, ±3 kJ/mol)

reaction: type | ΔH (kJ/mol) | Gibbs energy of reaction (kJ/mol)
- C=Cc1ccc(CC)s1 + chlorine, ClCl = C=Cc1sc(CC)cc1Cl + hydrogen chloride, Cl: chlorination of the aromatic ring | -119 | -117